Enthalpies of isomers (computed, gas phase, 298.15 K, from a machine-learned potential, ±0.5 kcal/mol):

C17H35NO4Si

| isomer | relative enthalpy (kcal/mol) |
| --- | --- |
| COC[Si@@](C)(CC(C)(C)C)[C@@]12CCO[C@@H]1C[C@H](NO)[C@@H]2CCO | 0.0 |
| COC[Si@@](C)(CC(C)(C)C)[C@@]12CCO[C@@H]1C[C@@H](NO)[C@H]2CCO | 2.5 |
| COC[Si@@](C)(CC(C)(C)C)[C@@]12CCO[C@H]1C[C@@H](NO)[C@H]2CCO | 16.0 |

C11H16O2

| isomer | relative enthalpy (kcal/mol) |
| --- | --- |
| CC(C)c1cccc(OCCO)c1 | 0.0 |
| C#CCCC(=O)O[C@@H](C)CC(=C)C | 32.2 |
| C=CO[C@@H](/C=C/CC(C)=O)C1CC1 | 47.7 |
| C=C[C@@H](OC/C=C/C(=C)C)[C@H]1CO1 | 68.0 |